Computed enthalpies of isomers (isolated molecules, 298.15 K)

**C7H10F3NO (±0.02 eV)**

isomer: relative enthalpy (eV)
- NC(=O)[C@H]1CCC[C@@H]1C(F)(F)F: 0.000
- CN(C)/C=C/C(=O)CC(F)(F)F: 1.573
- C=C(/C=C/N(C)C)OC(F)(F)F: 2.310
- C=C[C@H](N)OC/C=C/C(F)(F)F: 2.478
- C=C[C@H](OC/C=C\N)C(F)(F)F: 2.480
- C=C(/C=C/OC(F)(F)F)N(C)C: 2.496
- NC[C@H]1C[C@@H]1/C=C\OC(F)(F)F: 2.511
- CN(C)C=C=CCOC(F)(F)F: 3.155

**C14H20 (±0.01 eV)**

- Cc1cccc(/C=C/CC(C)(C)C)c1: 0.000
- Cc1cccc(/C=C\CC(C)(C)C)c1: 0.098

**C14H20FN3O2S (±0.013 eV)**

- O=S(=O)(Nc1ccnc(F)n1)[C@H]1CCCC[C@H]2CCC[C@@H]21: 0.000
- O=S(=O)(Nc1ccnc(F)n1)[C@H]1CCCC[C@@H]2CCC[C@@H]21: 0.039
- O=S(=O)(Nc1ccnc(F)n1)[C@H]1CCCC[C@H]2CCC[C@H]21: 0.080
- O=S(=O)(Nc1ccnc(F)n1)[C@H]1CCCC[C@@H]2CCC[C@H]21: 0.085

**C7H16N2S (±0.02 eV)**

- CS[C@H](N)[C@@H]1CCC[C@H]1N: 0.000
- C[C@H]1C[C@@](N)(N(C)C)CS1: 0.262
- CSC1CCN(CN)CC1: 0.273
- CS[C@H]1CN(C)C[C@@H]1CN: 0.525
- CC(C)N1CCN(S)CC1: 0.808
- CCN1CCN(SC)CC1: 0.871
- CN(C)C1CCN(S)CC1: 0.958
- CSN1CC[C@H](N(C)C)C1: 1.199

**C8H12N2O4 (±0.01 eV)**

- CC(=O)N[C@H]1C(=O)OC[C@@H]1NC(C)=O: 0.000
- CC(=O)N[C@H]1COC(=O)[C@H]1NC(C)=O: 0.140

**C4H6NOP (±0.007 eV)**

- N#CC[P@H][C@@H]1CO1: 0.000
- N#CC[P@H][C@H]1CO1: 0.025

**C11H16N4 (±0.011 eV)**

- CN(c1cnncn1)[C@H]1CCC[C@@H]2C[C@@H]21: 0.000
- CN(c1cnncn1)[C@H]1CCC[C@H]2C[C@H]21: 0.009
- CN(c1cnncn1)[C@H]1CCC[C@@H]2C[C@H]21: 1.190
- CN(c1cnncn1)[C@H]1CCC[C@H]2C[C@@H]21: 1.230

**C12H13BO7 (±0.013 eV)**

- COC(=O)[C@H]1[C@H](B(O)O)OC[C@H]1C#Cc1occc1O: 0.000
- COC(=O)[C@H]1[C@H](C#Cc2occc2O)CO[C@@H]1B(O)O: 0.066
- COC(=O)[C@H]1[C@@H](C#Cc2occc2O)CO[C@H]1B(O)O: 0.120
- COC(=O)[C@@H]1[C@H](B(O)O)OC[C@H]1C#Cc1occc1O: 0.133